Calculated enthalpies of isomers (isolated molecules, 298.15 K)

**C19H30N3OP (±1.4 kJ/mol)**

isomer,relative enthalpy (kJ/mol)
CN(C(=O)[C@H]1CC[C@@H]2C[C@H](P(C)C)NC[C@@H]21)c1ccccc1CN,0.0
CN(C(=O)[C@H]1CC[C@H]2C[C@H](P(C)C)NC[C@H]21)c1ccccc1CN,10.8
CN(C(=O)[C@H]1CC[C@H]2C[C@H](P(C)C)NC[C@@H]21)c1ccccc1CN,22.1
CN(C(=O)[C@H]1CC[C@H]2C[C@@H](P(C)C)NC[C@H]21)c1ccccc1CN,23.1

**C10H12BrN (±2 kJ/mol)**

isomer,relative enthalpy (kJ/mol)
CCc1ccc2c(c1)N[C@H](Br)C2,0.0
C=C(C)[C@H](Br)Cc1ccncc1,82.6
C/N=C(/CBr)Cc1ccccc1,83.2
NCC/C=C/c1cccc(Br)c1,86.4

**C6H9NO2 (±1.7 kJ/mol)**

isomer,relative enthalpy (kJ/mol)
C=C[C@H](CCO)N=C=O,0.0
C=CC[C@H]1O[C@@H]1C(N)=O,32.0
C=C[C@H](COC)N=C=O,36.1
NC(=O)[C@H]1O[C@@H]1C1CC1,54.6
C=C[C@H](CCO)OC#N,95.0
COC[C@H]1O[C@@H]1CC#N,119.7
C=CC/C(=N\O)C(C)=O,128.7
C=C[C@H](COC)OC#N,145.9

**C12H18BrN5O5 (±1.4 kJ/mol)**

isomer,relative enthalpy (kJ/mol)
CN(C)c1cc(C(=O)CN(O)[C@H]2C[C@H](Br)NCO2)n(C(=O)O)n1,0.0
CN(C)c1cc(C(=O)CN(O)[C@H]2C[C@@H](Br)NCO2)n(C(=O)O)n1,26.0

**C16H18FN3O3S (±1.4 kJ/mol)**

isomer,relative enthalpy (kJ/mol)
O=C(O[C@H]1CCCCCN1)c1ccc([C@@H](O)c2ncns2)c(F)c1,0.0
O=C(O[C@H]1CCCCCN1)c1ccc([C@H](O)c2ncns2)c(F)c1,7.9

**C13H18O (±1 kJ/mol)**

isomer,relative enthalpy (kJ/mol)
CC[C@H]1CO[C@H](Cc2ccccc2)C1,0.0
CC[C@H]1CO[C@@H](Cc2ccccc2)C1,1.1